Computed reaction enthalpies from bond strengths (gas phase, 298.15 K, bond dissociation enthalpies in kJ/mol, ±1.9 kJ/mol)

CCC(C)Br + CCl (chloromethane) -> CC(C)C(C)Br + Cl (hydrogen chloride)
Broken: C-H in CCC(C)Br 401, C-Cl in CCl (chloromethane) 350
Formed: C-C in CC(C)C(C)Br 354, H-Cl in Cl (hydrogen chloride) 431
ΔH = 751 - 785 = -34 kJ/mol

CCC(C)C#N + N (ammonia) -> CC(N)C#N + CC (ethane)
Broken: C-C in CCC(C)C#N 340, N-H in N (ammonia) 449
Formed: C-N in CC(N)C#N 325, C-H in CC (ethane) 423
ΔH = 789 - 748 = 41 kJ/mol

CCC(C)C(=O)O + F (hydrogen fluoride) -> CC(CCF)C(=O)O + [H][H] (hydrogen)
Broken: C-H in CCC(C)C(=O)O 425, F-H in F (hydrogen fluoride) 570
Formed: C-F in CC(CCF)C(=O)O 476, H-H in [H][H] (hydrogen) 435
ΔH = 995 - 911 = 84 kJ/mol

CCC(C)C(C)C + CCl (chloromethane) -> C (methane) + CC(C)C(C)CCCl
Broken: H-C in CCC(C)C(C)C 423, C-Cl in CCl (chloromethane) 350
Formed: H-C in C (methane) 438, C-Cl in CC(C)C(C)CCCl 356
ΔH = 773 - 794 = -21 kJ/mol

CCC(C)C(N)=O + O (water) -> CCC(C)O + NC=O (formamide)
Broken: C-C in CCC(C)C(N)=O 360, O-H in O (water) 496
Formed: C-O in CCC(C)O 400, C-H in NC=O (formamide) 393
ΔH = 856 - 793 = 63 kJ/mol

CCC(C)C1CCC1 + Cl (hydrogen chloride) -> CC(CCl)C1CCC1 + C (methane)
Broken: C-C in CCC(C)C1CCC1 373, Cl-H in Cl (hydrogen chloride) 431
Formed: C-Cl in CC(CCl)C1CCC1 358, C-H in C (methane) 438
ΔH = 804 - 796 = 8 kJ/mol

CCC(C)CC + BrBr (bromine) -> Br (hydrogen bromide) + CCC(C)CCBr
Broken: H-C in CCC(C)CC 423, Br-Br in BrBr (bromine) 192
Formed: H-Br in Br (hydrogen bromide) 365, C-Br in CCC(C)CCBr 299
ΔH = 615 - 664 = -49 kJ/mol

CCC(C)CC#N + Br (hydrogen bromide) -> CBr (bromomethane) + CCCCC#N
Broken: C-C in CCC(C)CC#N 377, Br-H in Br (hydrogen bromide) 365
Formed: C-Br in CBr (bromomethane) 294, C-H in CCCCC#N 420
ΔH = 742 - 714 = 28 kJ/mol

CCC(C)CC(=O)O + OO (hydrogen peroxide) -> CC(O)CC(=O)O + CCO (ethanol)
Broken: C-C in CCC(C)CC(=O)O 365, O-O in OO (hydrogen peroxide) 210
Formed: C-O in CC(O)CC(=O)O 409, C-O in CCO (ethanol) 393
ΔH = 575 - 802 = -227 kJ/mol